## Calculated proton affinities (isolated molecules, 298.15 K, ±2 kJ/mol)

### C=CC(S)OC=CC(F)F

| ion formed | atom | proton affinity (kJ/mol) |
| --- | --- | --- |
| C=CC(S)[OH+]C=CC(F)F | O | 776.9 |
| C=CC([SH2+])OC=CC(F)F | S | 773.5 |

### O=P(O)(O)OP(=O)(O)OCOC(F)(F)F

| ion formed | atom | proton affinity (kJ/mol) |
| --- | --- | --- |
| O=P(O)(OCOC(F)(F)F)OP(O)(O)=[OH+] | O | 849.4 |
| O=P(O)(O)OP(O)(=[OH+])OCOC(F)(F)F | O | 840.7 |
| O=P(O)(O)[OH+]P(=O)(O)OCOC(F)(F)F | O | 697.0 |